Enthalpies of homolysis (computed, isolated molecules, 298.15 K, some bonds left out, machine-learned potential, ±0.5 kcal/mol)

**Cc1ccc(F)cc1C**

| bond | radicals formed | enthalpy of homolysis (kcal/mol) |
| --- | --- | --- |
| C-C | methyl radical ([CH3]) + Cc1[c]ccc(F)c1 | 104.0 |
| C-F | Cc1c[c]ccc1C + fluorine atom ([F]) | 126.6 |
| C-C | Cc1[c]cc(F)cc1 + methyl radical ([CH3]) | 103.7 |
| C-H | [CH2]c1ccc(F)cc1C + hydrogen atom ([H]) | 89.6 |
| C-H | Cc1[c]cc(F)cc1C + hydrogen atom ([H]) | 112.7 |
| C-H | Cc1c[c]c(F)cc1C + hydrogen atom ([H]) | 115.3 |
| C-H | Cc1[c]c(F)ccc1C + hydrogen atom ([H]) | 114.9 |
| C-H | [CH2]c1cc(F)ccc1C + hydrogen atom ([H]) | 89.7 |

**CN(C)c1nccc(Cc2ccccc2)n1**

| bond | radicals formed | enthalpy of homolysis (kcal/mol) |
| --- | --- | --- |
| C-N | methyl radical ([CH3]) + C[N]c1nccc(Cc2ccccc2)n1 | 82.7 |
| C-N | C[N]C + [c]1nccc(Cc2ccccc2)n1 | 102.6 |
| C-C | CN(C)c1n[c]ccn1 + benzyl radical ([CH2]c1ccccc1) | 86.4 |
| C-C | [CH2]c1ccnc(N(C)C)n1 + phenyl radical ([c]1ccccc1) | 93.3 |
| C-H | [CH2]N(C)c1nccc(Cc2ccccc2)n1 + hydrogen atom ([H]) | 91.0 |
| C-H | CN(C)c1n[c]cc(Cc2ccccc2)n1 + hydrogen atom ([H]) | 105.6 |
| C-H | CN(C)c1nc[c]c(Cc2ccccc2)n1 + hydrogen atom ([H]) | 115.5 |
| C-H | CN(C)c1nccc([CH]c2ccccc2)n1 + hydrogen atom ([H]) | 82.1 |
| C-H | CN(C)c1nccc(Cc2[c]cccc2)n1 + hydrogen atom ([H]) | 112.5 |
| C-H | CN(C)c1nccc(Cc2c[c]ccc2)n1 + hydrogen atom ([H]) | 112.5 |
| C-H | CN(C)c1nccc(Cc2cc[c]cc2)n1 + hydrogen atom ([H]) | 112.8 |

**CNc1ccc([Si](C)(C)CC=NO)o1**

| bond | radicals formed | enthalpy of homolysis (kcal/mol) |
| --- | --- | --- |
| C-N | methyl radical ([CH3]) + C[Si](C)(CC=NO)c1ccc([NH])o1 | 61.2 |
| C-N | C[NH] + C[Si](C)(CC=NO)c1cc[c]o1 | 108.4 |
| C-Si | CNc1cc[c]o1 + C[Si](C)CC=NO | 114.7 |
| C-Si | CNc1ccc([Si](C)CC=NO)o1 + methyl radical ([CH3]) | 91.0 |
| C-Si | CNc1ccc([Si](C)C)o1 + [CH2]C=NO | 77.7 |
| C-C | [CH2][Si](C)(C)c1ccc(NC)o1 + [CH]=NO | 97.9 |
| N-O | CNc1ccc([Si](C)(C)CC=[N])o1 + hydroxyl radical ([OH]) | 62.2 |
| C-H | [CH2]Nc1ccc([Si](C)(C)CC=NO)o1 + hydrogen atom ([H]) | 92.9 |
| N-H | C[N]c1ccc([Si](C)(C)CC=NO)o1 + hydrogen atom ([H]) | 78.2 |
| C-H | CNc1[c]cc([Si](C)(C)CC=NO)o1 + hydrogen atom ([H]) | 120.5 |
| C-H | CNc1c[c]c([Si](C)(C)CC=NO)o1 + hydrogen atom ([H]) | 118.6 |
| C-H | [CH2][Si](C)(CC=NO)c1ccc(NC)o1 + hydrogen atom ([H]) | 101.6 |
| C-H | CNc1ccc([Si](C)(C)[CH]C=NO)o1 + hydrogen atom ([H]) | 87.3 |
| C-H | CNc1ccc([Si](C)(C)C[C]=NO)o1 + hydrogen atom ([H]) | 103.7 |
| O-H | CNc1ccc([Si](C)(C)CC=N[O])o1 + hydrogen atom ([H]) | 84.6 |

**C=CCCOS(C)(=O)=O**

| bond | radicals formed | enthalpy of homolysis (kcal/mol) |
| --- | --- | --- |
| C-C | vinyl radical ([CH]=C) + [CH2]COS(C)(=O)=O | 101.3 |
| C-C | allyl radical ([CH2]C=C) + [CH2]OS(C)(=O)=O | 75.9 |
| C-O | [CH2]CC=C + CS([O])(=O)=O | 88.3 |
| O-S | C=CCC[O] + C[S](=O)=O | 81.3 |
| C-S | C=CCCO[S](=O)=O + methyl radical ([CH3]) | 77.2 |
| C-H | [CH]=CCCOS(C)(=O)=O + hydrogen atom ([H]) | 111.2 |
| C-H | C=[C]CCOS(C)(=O)=O + hydrogen atom ([H]) | 108.0 |
| C-H | C=C[CH]COS(C)(=O)=O + hydrogen atom ([H]) | 86.4 |
| C-H | C=CC[CH]OS(C)(=O)=O + hydrogen atom ([H]) | 99.8 |
| C-H | [CH2]S(=O)(=O)OCCC=C + hydrogen atom ([H]) | 105.3 |

**Brc1ccc(C2CC2)o1**

| bond | radicals formed | enthalpy of homolysis (kcal/mol) |
| --- | --- | --- |
| C-Br | bromine atom ([Br]) + [c]1ccc(C2CC2)o1 | 85.9 |
| C-C | Brc1cc[c]o1 + [CH]1CC1 | 122.2 |
| C-H | Brc1[c]cc(C2CC2)o1 + hydrogen atom ([H]) | 120.9 |
| C-H | Brc1c[c]c(C2CC2)o1 + hydrogen atom ([H]) | 119.7 |
| C-H | Brc1ccc([C]2CC2)o1 + hydrogen atom ([H]) | 95.6 |
| C-H | Brc1ccc(C2[CH]C2)o1 + hydrogen atom ([H]) | 109.2 |

**CC(CC#N)O[N+](=O)[O-]**

| bond | radicals formed | enthalpy of homolysis (kcal/mol) |
| --- | --- | --- |
| C-C | [CH2]C(C)O[N+](=O)[O-] + [C]#N | 119.7 |
| C-O | C[CH]CC#N + [O][N+](=O)[O-] | 83.2 |
| C-H | [CH2]C(CC#N)O[N+](=O)[O-] + hydrogen atom ([H]) | 103.9 |
| C-H | CC([CH]C#N)O[N+](=O)[O-] + hydrogen atom ([H]) | 94.7 |
| N-O | CC([O])CC#N + O=[N+][O-] | 41.0 |

**CC(C)N1CCC(F)C1**

| bond | radicals formed | enthalpy of homolysis (kcal/mol) |
| --- | --- | --- |
| C-C | methyl radical ([CH3]) + C[CH]N1CCC(F)C1 | 82.1 |
| C-N | isopropyl radical (C[CH]C) + FC1CC[N]C1 | 77.1 |
| C-F | CC(C)N1C[CH]CC1 + fluorine atom ([F]) | 112.7 |
| C-H | [CH2]C(C)N1CCC(F)C1 + hydrogen atom ([H]) | 102.0 |
| C-H | C[C](C)N1CCC(F)C1 + hydrogen atom ([H]) | 91.3 |
| C-H | CC(C)N1[CH]CC(F)C1 + hydrogen atom ([H]) | 92.1 |
| C-H | CC(C)N1C[CH]C(F)C1 + hydrogen atom ([H]) | 98.9 |
| C-H | CC(C)N1CC[C](F)C1 + hydrogen atom ([H]) | 99.2 |
| C-H | CC(C)N1[CH]C(F)CC1 + hydrogen atom ([H]) | 88.0 |

**N#Cc1ccc(Cc2ccccc2)s1**

| bond | radicals formed | enthalpy of homolysis (kcal/mol) |
| --- | --- | --- |
| C-C | [C]#N + [c]1ccc(Cc2ccccc2)s1 | 137.6 |
| C-C | N#Cc1cc[c]s1 + benzyl radical ([CH2]c1ccccc1) | 96.6 |
| C-C | [CH2]c1ccc(C#N)s1 + phenyl radical ([c]1ccccc1) | 87.5 |
| C-H | N#Cc1[c]cc(Cc2ccccc2)s1 + hydrogen atom ([H]) | 116.8 |
| C-H | N#Cc1c[c]c(Cc2ccccc2)s1 + hydrogen atom ([H]) | 116.2 |
| C-H | N#Cc1ccc([CH]c2ccccc2)s1 + hydrogen atom ([H]) | 78.7 |
| C-H | N#Cc1ccc(Cc2[c]cccc2)s1 + hydrogen atom ([H]) | 112.9 |
| C-H | N#Cc1ccc(Cc2c[c]ccc2)s1 + hydrogen atom ([H]) | 112.8 |
| C-H | N#Cc1ccc(Cc2cc[c]cc2)s1 + hydrogen atom ([H]) | 113.1 |